# Computed conformers of C#C/C=C/C(=O)Cc1ccc(OC)cc1 (gas phase, atoms numbered as in the SMILES, hydrogens last, from a machine-learned potential, ±0.1 kcal/mol)

conformer: shape | ΔE (kcal/mol)
- 1: C3-C4-C5-O6 -4°; C4-C5-C7-C8 65°; C5-C7-C8-C9 61°; C10-C11-O12-C13 0° | 0.00
- 2: C3-C4-C5-O6 3°; C4-C5-C7-C8 -62°; C5-C7-C8-C9 -62°; C10-C11-O12-C13 180° | 0.01